## Calculated electron affinities of radicals (isolated molecules, 298.15 K, ±2 kJ/mol)

| radical | anion | electron affinity (kJ/mol) |
| --- | --- | --- |
| [O]Cc1cccc(S(=O)(=O)NCCl)c1 | O=S(=O)(NCCl)c1cccc(C[O-])c1 | 254.8 |
| O=S(=O)([N]CCl)c1cccc(F)c1 | O=S(=O)([N-]CCl)c1cccc(F)c1 | 380.3 |